Vibrations (calculated, isolated molecules, harmonic):

**C=C(C)[C@@H]1O[C@@H]1O, C5H8O2**

Harmonic vibrations (cm^-1): 76, 162, 180, 245, 369, 392, 458, 510, 562, 629, 748, 816, 851, 914, 940, 988, 1023, 1066, 1088, 1132, 1163, 1274, 1291, 1330, 1409, 1424, 1442, 1489, 1493, 1502, 1700, 3034, 3095, 3123, 3137, 3151, 3191, 3247, 3742
Zero-point energy: 3.371 eV
Entropy at 298.15 K (vibrations below 60 cm^-1 counted as 60): 349.7 J/(mol K)
Rotational constants (GHz): 4.365, 1.971, 1.967

**C=C(C)[C@@H]1O[C@@H]1P(C)C, C7H13OP**

Harmonic vibrations (cm^-1): 28, 46, 100, 132, 173, 189, 198, 211, 257, 264, 340, 374, 379, 530, 569, 682, 703, 722, 730, 824, 837, 878, 893, 928, 933, 939, 967, 983, 1025, 1064, 1097, 1141, 1256, 1287, 1315, 1326, 1340, 1411, 1440, 1457, 1467, 1468, 1478, 1481, 1488, 1499, 1711, 3024, 3025, 3027, 3066, 3083, 3103, 3112, 3115, 3126, 3131, 3131, 3153, 3249
Zero-point energy: 5.015 eV
Entropy at 298.15 K (vibrations below 60 cm^-1 counted as 60): 440.5 J/(mol K)
Rotational constants (GHz): 2.175, 0.924, 0.806

**C=C(C)[C@@H]1O[C@H]1P(C)C, C7H13OP**

Harmonic vibrations (cm^-1): 48, 75, 104, 140, 178, 197, 199, 226, 253, 267, 316, 375, 429, 506, 542, 681, 710, 730, 763, 824, 844, 875, 896, 918, 929, 940, 974, 989, 1022, 1067, 1111, 1138, 1256, 1282, 1308, 1317, 1332, 1412, 1440, 1461, 1468, 1473, 1479, 1488, 1490, 1501, 1708, 3030, 3033, 3035, 3089, 3108, 3113, 3125, 3126, 3128, 3131, 3134, 3154, 3250
Zero-point energy: 5.030 eV
Entropy at 298.15 K (vibrations below 60 cm^-1 counted as 60): 437.4 J/(mol K)
Rotational constants (GHz): 2.881, 0.732, 0.672

**C=C(C)[C@@H]1O[C@H]1SC, C6H10OS**

Harmonic vibrations (cm^-1): 47, 70, 113, 144, 163, 179, 261, 296, 373, 414, 517, 546, 721, 737, 794, 855, 889, 930, 933, 977, 982, 1009, 1022, 1070, 1109, 1140, 1261, 1278, 1309, 1358, 1413, 1441, 1462, 1478, 1490, 1493, 1501, 1709, 3033, 3050, 3093, 3115, 3132, 3135, 3142, 3153, 3154, 3250
Zero-point energy: 4.013 eV
Entropy at 298.15 K (vibrations below 60 cm^-1 counted as 60): 407.7 J/(mol K)
Rotational constants (GHz): 4.154, 0.866, 0.771

**C=C(C)[C@@H]1O[C@@H]1c1ccc([N+](=O)[O-])cc1, C11H11NO3**

Harmonic vibrations (cm^-1): 30, 41, 53, 76, 116, 144, 178, 220, 250, 275, 320, 369, 388, 420, 467, 504, 528, 540, 589, 636, 665, 706, 731, 766, 775, 850, 858, 868, 900, 911, 930, 936, 984, 992, 1001, 1024, 1034, 1066, 1095, 1118, 1133, 1140, 1193, 1221, 1266, 1288, 1325, 1348, 1386, 1398, 1412, 1436, 1445, 1472, 1489, 1500, 1537, 1585, 1653, 1655, 1710, 3028, 3087, 3106, 3130, 3136, 3152, 3183, 3222, 3236, 3237, 3247
Zero-point energy: 5.499 eV
Entropy at 298.15 K (vibrations below 60 cm^-1 counted as 60): 486.2 J/(mol K)
Rotational constants (GHz): 1.294, 0.313, 0.305

**C=C(C)[C@@H]1O[C@H]1c1ccc([N+](=O)[O-])cc1, C11H11NO3**

Harmonic vibrations (cm^-1): 33, 45, 56, 63, 99, 155, 172, 190, 231, 276, 322, 368, 377, 418, 476, 497, 522, 532, 558, 636, 677, 703, 735, 764, 823, 852, 859, 873, 890, 910, 932, 937, 986, 995, 1003, 1023, 1034, 1070, 1117, 1122, 1133, 1133, 1193, 1222, 1265, 1281, 1320, 1343, 1375, 1386, 1414, 1437, 1443, 1481, 1490, 1502, 1537, 1586, 1653, 1655, 1707, 3031, 3090, 3106, 3136, 3136, 3154, 3186, 3204, 3235, 3236, 3250
Zero-point energy: 5.496 eV
Entropy at 298.15 K (vibrations below 60 cm^-1 counted as 60): 491.3 J/(mol K)
Rotational constants (GHz): 1.969, 0.235, 0.227